Relaxed molecules, computed positions (Å). Atoms in the order of the SMILES, hydrogens last

# C=CC[C@@H](N)c1ccccc1

| atom | x (Å) | y (Å) | z (Å) |
| --- | --- | --- | --- |
| C1 | 3.512 | 1.120 | 1.335 |
| C2 | 2.778 | 0.996 | 0.229 |
| C3 | 1.602 | 0.080 | 0.099 |
| C4 | 0.266 | 0.833 | 0.021 |
| N5 | 0.284 | 1.726 | -1.139 |
| C6 | -0.876 | -0.145 | -0.102 |
| C7 | -1.644 | -0.472 | 1.012 |
| C8 | -2.671 | -1.406 | 0.919 |
| C9 | -2.941 | -2.022 | -0.296 |
| C10 | -2.180 | -1.699 | -1.417 |
| C11 | -1.154 | -0.767 | -1.321 |
| H12 | 4.347 | 1.804 | 1.385 |
| H13 | 3.297 | 0.532 | 2.218 |
| H14 | 3.035 | 1.591 | -0.641 |
| H15 | 1.568 | -0.600 | 0.952 |
| H16 | 1.693 | -0.520 | -0.809 |
| H17 | 0.139 | 1.376 | 0.966 |
| H18 | 0.958 | 2.467 | -0.994 |
| H19 | -0.620 | 2.170 | -1.243 |
| H20 | -1.438 | 0.010 | 1.959 |
| H21 | -3.261 | -1.648 | 1.792 |
| H22 | -3.740 | -2.746 | -0.373 |
| H23 | -2.389 | -2.174 | -2.366 |
| H24 | -0.567 | -0.506 | -2.189 |

Bonds of each atom but hydrogen, with their lengths:
C1: C2 1.333, H12 1.081, H13 1.082
C2: C1 1.333, C3 1.496, H14 1.085
C3: C2 1.496, C4 1.536, H15 1.091, H16 1.092
C4: C3 1.536, N5 1.464, C6 1.509, H17 1.097
N5: C4 1.464, H18 1.012, H19 1.013
C6: C4 1.509, C7 1.392, C11 1.396
C7: C6 1.392, C8 1.391, H20 1.082
C8: C7 1.391, C9 1.389, H21 1.081
C9: C8 1.389, C10 1.393, H22 1.081
C10: C9 1.393, C11 1.389, H23 1.082
C11: C6 1.396, C10 1.389, H24 1.080

# CC(=O)N/C(C)=C\Cl

| atom | x (Å) | y (Å) | z (Å) |
| --- | --- | --- | --- |
| C1 | 0.636 | 2.539 | -0.312 |
| C2 | 0.829 | 1.042 | -0.263 |
| O3 | 1.911 | 0.520 | -0.429 |
| N4 | -0.328 | 0.351 | 0.014 |
| C5 | -0.501 | -1.023 | 0.173 |
| C6 | 0.659 | -1.951 | -0.003 |
| C7 | -1.713 | -1.508 | 0.477 |
| Cl8 | -3.094 | -0.488 | 0.691 |
| H9 | 0.776 | 2.944 | 0.689 |
| H10 | 1.393 | 2.963 | -0.963 |
| H11 | -0.355 | 2.821 | -0.663 |
| H12 | -1.164 | 0.901 | 0.131 |
| H13 | 1.089 | -1.851 | -0.995 |
| H14 | 0.316 | -2.973 | 0.144 |
| H15 | 1.448 | -1.726 | 0.710 |
| H16 | -1.904 | -2.559 | 0.601 |

Bonds of each atom but hydrogen, with their lengths:
C1: C2 1.510, H9 1.089, H10 1.085, H11 1.088
C2: C1 1.510, O3 1.213, N4 1.376
O3: C2 1.213
N4: C2 1.376, C5 1.394, H12 1.008
C5: N4 1.394, C6 1.496, C7 1.340
C6: C5 1.496, H13 1.086, H14 1.088, H15 1.087
C7: C5 1.340, Cl8 1.730, H16 1.075
Cl8: C7 1.730